## Calculated geometry (gas phase, Å, at the energy minimum)

### CC(C)(COC(=O)c1ccccc1)c1ccccc1/C=N/O, C18H19NO3

Rotational constants (GHz): 0.577, 0.146, 0.122

41
CC(C)(COC(=O)c1ccccc1)c1ccccc1/C=N/O
H -2.047 -0.529 3.825
H 0.388 -1.821 -1.210
C -0.225 1.376 -5.041
H 1.317 2.259 -0.308
N -2.745 2.339 -1.901
H -0.497 1.644 -6.052
C -0.824 1.194 -2.691
H 1.040 1.120 1.007
C 0.311 -2.151 5.653
C -1.147 -1.076 4.068
H 0.536 -2.439 6.670
H -1.944 0.849 -0.765
H -0.323 1.772 0.110
H 2.584 -0.418 0.134
O -3.678 2.379 -0.859
C -0.857 -1.446 5.374
O -1.615 -0.359 1.379
H -2.127 1.919 -4.215
C 0.055 -0.983 -0.601
C 1.032 0.865 -4.755
C 1.353 0.517 -3.450
C 1.188 -2.484 4.627
C 0.699 1.422 0.017
O 0.294 -1.382 0.758
H 1.763 0.729 -5.540
H -1.011 -0.846 -0.742
H 2.340 0.126 -3.259
C -0.622 -0.987 1.659
H 1.575 -2.373 2.514
H 2.579 -1.001 -1.526
C 0.877 0.262 -0.974
H 3.004 0.683 -1.178
H -4.253 3.100 -1.124
C 0.901 -2.116 3.318
C 2.353 -0.143 -0.894
C -1.139 1.532 -4.013
C -1.876 1.427 -1.681
C 0.453 0.667 -2.390
H -1.537 -1.187 6.172
H 2.094 -3.031 4.845
C -0.269 -1.411 3.039

### CC(C)(COC(=O)c1ccccc1)c1ccccc1/C=N\O, C18H19NO3

Rotational constants (GHz): 0.422, 0.221, 0.201

41
CC(C)(COC(=O)c1ccccc1)c1ccccc1/C=N\O
C -3.350 -0.037 2.075
C 0.918 0.894 -2.698
O -0.508 2.003 -1.421
N 0.490 2.060 -2.399
C 1.844 0.652 0.363
C -1.338 -2.074 -2.507
H 3.206 0.346 -1.989
H 4.244 -0.109 -0.647
O 0.549 2.663 1.505
O 0.618 0.458 1.077
H 2.637 0.918 1.064
H 0.747 -2.964 -0.017
H -1.539 -0.611 1.061
C -1.364 1.319 1.981
H -0.654 2.932 -1.221
C -3.310 2.123 3.149
H 1.717 1.474 -0.335
H 3.659 -1.346 -1.762
C 2.178 -0.665 -0.338
H 1.814 -1.833 1.471
C -3.984 0.949 2.824
H -1.462 3.219 2.952
H -2.218 -2.417 -3.031
C -2.037 0.142 1.655
H -5.005 0.805 3.149
C 0.392 -0.400 -2.188
H -1.169 -0.262 -3.640
C -0.746 -0.867 -2.849
C 0.022 1.576 1.510
H -1.216 -3.771 -1.198
H -3.878 -0.943 1.814
H -3.805 2.889 3.729
C 2.600 -1.671 0.735
C -0.779 -2.825 -1.484
C 0.963 -1.148 -1.140
C 0.347 -2.360 -0.816
H 3.472 -1.278 1.257
C -2.003 2.311 2.723
H 1.682 0.902 -3.466
C 3.389 -0.425 -1.246
H 2.878 -2.629 0.297

### Nc1ccc([C@H](O)/C=C\C(=O)CCl)cc1, C11H12ClNO2

Rotational constants (GHz): 1.290, 0.206, 0.185

27
Nc1ccc([C@H](O)/C=C\C(=O)CCl)cc1
H 1.387 0.823 3.208
H 2.504 1.092 -0.581
C -0.731 -2.560 -2.027
O 2.249 2.711 0.675
C 1.967 3.452 2.894
H -3.938 -2.902 -2.523
H -3.586 -1.031 -1.045
C -2.101 -2.349 -1.866
C -1.600 -0.312 -0.672
H -0.387 -3.440 -2.557
C 0.191 -1.657 -1.515
O 2.000 0.320 -0.869
N -3.028 -3.287 -2.333
H 2.126 4.428 2.450
C -2.527 -1.212 -1.178
Cl 0.495 3.511 3.890
H -1.950 0.571 -0.151
H 0.361 1.463 -0.363
H 2.797 3.202 3.553
C 1.865 2.414 1.793
C 0.745 0.447 -0.224
H -2.699 -3.833 -3.112
H 0.582 -0.779 1.620
H 1.249 -1.823 -1.658
C 0.895 0.195 1.264
C -0.232 -0.521 -0.832
C 1.368 1.078 2.157

### CP(C)CO[P@](=O)(O)OP(=O)(O)O, C3H11O7P3

Rotational constants (GHz): 1.034, 0.340, 0.305

24
CP(C)CO[P@](=O)(O)OP(=O)(O)O
O 1.975 -0.946 2.632
H -1.278 -2.197 0.259
O 0.950 2.560 0.877
O 3.226 1.192 1.852
C -2.096 0.697 -0.104
O -0.735 1.204 -0.234
H -2.747 1.537 -0.339
H -2.265 0.399 0.930
O 1.422 0.146 0.454
O -0.245 0.709 2.241
C -1.829 -0.038 -2.798
P -2.489 -0.708 -1.224
H -1.859 -0.824 -3.551
H -1.201 -2.736 -1.416
P 2.617 -0.091 1.502
H 1.112 -0.559 2.881
P 0.266 1.160 0.945
O 3.547 -1.128 0.797
H 1.834 2.518 1.290
H -0.806 0.319 -2.692
C -1.140 -1.861 -0.769
H 4.357 -0.718 0.481
H -0.153 -1.414 -0.873
H -2.463 0.779 -3.141

### Cl[C@@H]1CC[C@H](Cl)CC1, C6H10Cl2

Rotational constants (GHz): 2.683, 0.797, 0.780

18
Cl[C@@H]1CC[C@H](Cl)CC1
H 0.118 -0.716 -1.826
Cl -0.742 1.991 -1.489
H 1.529 -1.541 -1.175
H -0.074 0.742 1.899
H 0.472 -1.651 1.048
H 0.684 2.401 0.301
Cl -0.830 -2.989 -0.346
H 1.978 0.353 0.355
C 0.729 -0.845 -0.931
C -0.139 -1.417 0.175
C -0.676 0.877 0.995
C 0.235 1.480 -0.062
C 1.311 0.499 -0.500
H -1.912 -0.327 -0.301
H -1.476 1.574 1.239
H 1.904 0.931 -1.304
C -1.257 -0.466 0.560
H -1.853 -0.897 1.362

### Cl[C@@H]1CC[C@@H](Cl)CC1, C6H10Cl2

Rotational constants (GHz): 3.079, 0.866, 0.812

18
Cl[C@@H]1CC[C@@H](Cl)CC1
H 1.390 -1.867 -0.849
C 0.877 -0.912 -0.750
H -2.453 -0.015 -0.391
Cl -1.240 1.237 -1.932
H 0.973 1.593 1.630
C 1.386 -0.175 0.478
H -0.972 -1.590 -1.634
C -1.387 0.175 -0.477
H 0.882 1.794 -0.117
H -0.882 -1.796 0.113
C 0.632 1.124 0.709
C -0.631 -1.123 -0.711
H 2.453 0.013 0.395
Cl 1.234 -1.237 1.934
H -1.389 1.868 0.849
C -0.876 0.912 0.750
H -1.134 0.306 1.623
H 1.136 -0.305 -1.621